A distorted molecule, computed positions (Å) and forces (eV/Å, ±0.009). Atoms in the order of the SMILES, hydrogens last

COc1ccc(C(O)(O)CC(F)F)cc1:

Energy above the relaxed shape: 8.65 eV

Positions:
C1 -4.55 -0.81 0.70
O2 -3.58 -0.44 1.35
C3 -2.34 -0.32 1.00
C4 -1.26 0.01 1.89
C5 -0.06 0.42 1.29
C6 0.24 0.38 -0.08
C7 1.55 0.84 -0.50
O8 2.19 1.77 0.22
O9 1.48 0.91 -1.86
C10 2.42 -0.65 -0.35
C11 4.06 -0.26 -0.56
F12 4.00 0.11 -1.80
F13 4.84 -1.25 -0.17
C14 -0.77 -0.03 -0.79
C15 -1.87 -0.27 -0.34
H16 -5.63 -1.01 1.03
H17 -4.44 -1.63 -0.03
H18 -4.78 -0.05 -0.17
H19 -1.56 0.21 2.95
H20 0.65 0.55 1.89
H21 1.57 2.59 0.09
H22 2.36 1.05 -2.24
H23 2.49 -0.74 0.73
H24 2.39 -1.41 -0.83
H25 4.35 0.73 -0.02
H26 -0.71 -0.02 -2.07
H27 -2.92 -0.63 -0.98

Forces:
C1 -9.06 -1.50 -9.81
O2 4.46 1.68 8.03
C3 5.79 1.72 -0.85
C4 -2.80 0.53 -0.40
C5 -4.87 -2.02 -3.08
C6 1.50 2.25 5.22
C7 1.41 -7.70 -2.00
O8 -1.59 3.58 -0.26
O9 0.48 2.63 -2.27
C10 5.11 11.70 8.39
C11 -4.78 3.05 4.11
F12 2.20 -0.29 -4.10
F13 0.77 -0.63 -0.99
C14 6.90 1.41 -12.43
C15 -17.00 -5.07 3.16
H16 2.12 0.58 1.30
H17 0.72 -0.75 0.67
H18 -0.02 -0.39 1.26
H19 0.98 -0.45 -0.82
H20 5.69 1.74 4.79
H21 1.87 -1.74 0.74
H22 -0.71 -0.19 0.44
H23 -0.75 -0.99 0.30
H24 -1.88 -8.19 -5.73
H25 -0.28 -2.10 -0.24
H26 0.20 -0.10 3.85
H27 3.54 1.22 0.72